# Computed deprotonation enthalpies (gas phase, 298.15 K, machine-learned potential, ±0.5 kcal/mol)

## NCCC(O)F

ion formed	atom	deprotonation enthalpy (kcal/mol)
NCCC([O-])F	O	356.0

## CC(CCO)C(=O)NCCc1ccccc1

ion formed	atom	deprotonation enthalpy (kcal/mol)
CC(CCO)C(=O)[N-]CCc1ccccc1	N	348.6
C[C-](CCO)C(=O)NCCc1ccccc1	C	365.9

## CC(=O)CNC(=O)Nc1ccc(C(F)(F)F)cc1

ion formed	atom	deprotonation enthalpy (kcal/mol)
CC(=O)CNC(=O)[N-]c1ccc(C(F)(F)F)cc1	N	334.0
CC(=O)[CH-]NC(=O)Nc1ccc(C(F)(F)F)cc1	C	335.9
CC(=O)C[N-]C(=O)Nc1ccc(C(F)(F)F)cc1	N	337.4
[CH2-]C(=O)CNC(=O)Nc1ccc(C(F)(F)F)cc1	C	339.0

## CC(=O)Oc1ccc(Br)o1

ion formed	atom	deprotonation enthalpy (kcal/mol)
[CH2-]C(=O)Oc1ccc(Br)o1	C	355.3

## CC(=O)Nc1ccno1

ion formed	atom	deprotonation enthalpy (kcal/mol)
CC(=O)[N-]c1ccno1	N	336.7
[CH2-]C(=O)Nc1ccno1	C	359.2

## CC(=O)C1CCN(CO)CC1

ion formed	atom	deprotonation enthalpy (kcal/mol)
[CH2-]C(=O)C1CCN(CO)CC1	C	360.6
CC(=O)[C-]1CCN(CO)CC1	C	364.0
CC(=O)C1CCN(C[O-])CC1	O	367.1